Computed deprotonation enthalpies (gas phase, 298.15 K, ±2 kJ/mol):

**CC(=O)Nc1cnc(Cl)nc1**

ion formed: atom | deprotonation enthalpy (kJ/mol)
- CC(=O)[N-]c1cnc(Cl)nc1: N | 1394
- [CH2-]C(=O)Nc1cnc(Cl)nc1: C | 1487

**CC(=O)Nc1cnc(F)nc1**

- CC(=O)[N-]c1cnc(F)nc1: N | 1400
- [CH2-]C(=O)Nc1cnc(F)nc1: C | 1494

**CC(=O)Nc1cnc(N(C)C)nc1**

- CC(=O)[N-]c1cnc(N(C)C)nc1: N | 1435
- [CH2-]C(=O)Nc1cnc(N(C)C)nc1: C | 1526